# Conformers, calculated (isolated molecules, atoms numbered as in the SMILES, hydrogens last, ±0.1 kcal/mol)

## N#CCO[C@@]12CC[C@@H]3CNCCC[C@]31[C@@H](N)NCO2

conformer,shape,energy above the lowest (kcal/mol)
1,C2-C3-O4-C5 -166°; C3-O4-C5-C6 78°; C14-C15-N16-H37 -167°; O4 on C5 equatorial; C6 on C5 axial; C13 on C14 axial; C8 on C14 equatorial; N16 on C15 equatorial; hydrogen bond N16-H···N10 2.03 Å,0.00
2,C2-C3-O4-C5 92°; C3-O4-C5-C6 80°; C14-C15-N16-H37 67°; O4 on C5 equatorial; C6 on C5 axial; C13 on C14 axial; C8 on C14 equatorial; N16 on C15 equatorial,2.77
3,C2-C3-O4-C5 -157°; C3-O4-C5-C6 77°; C14-C15-N16-H37 67°; O4 on C5 equatorial; C6 on C5 axial; C13 on C14 axial; C8 on C14 equatorial; N16 on C15 equatorial,2.95
4,C2-C3-O4-C5 -92°; C3-O4-C5-C6 61°; C14-C15-N16-H37 -75°; hydrogen bond N16-H···O19 2.29 Å,4.33
5,C2-C3-O4-C5 89°; C3-O4-C5-C6 72°; C14-C15-N16-H37 77°,5.07

## N#CCO[C@@]12CC[C@@H]3CNCCC[C@]31[C@H](N)NCO2

conformer,shape,energy above the lowest (kcal/mol)
1,C2-C3-O4-C5 -100°; C3-O4-C5-C6 63°; C14-C15-N16-H37 -175°; O4 on C5 equatorial; C6 on C5 axial; C13 on C14 axial; C8 on C14 equatorial; N16 on C15 axial,0.00
2,C2-C3-O4-C5 166°; C3-O4-C5-C6 57°; C14-C15-N16-H37 -69°; hydrogen bond N16-H···O19 2.25 Å,0.80
3,C2-C3-O4-C5 93°; C3-O4-C5-C6 80°; C14-C15-N16-H37 -173°; O4 on C5 equatorial; C6 on C5 axial; C13 on C14 axial; C8 on C14 equatorial; N16 on C15 axial,0.84
4,C2-C3-O4-C5 90°; C3-O4-C5-C6 70°; C14-C15-N16-H37 166°,4.43

## N#C[C@@H]1C[C@H]1N

conformer,shape,energy above the lowest (kcal/mol)
1,C4-C5-N6-H11 159°,0.00
2,C4-C5-N6-H11 26°,1.91
3,C4-C5-N6-H11 38°,3.04

## FC(F)(F)O[C@@H](CCC1CC1)c1cccnc1Cc1ccccc1

conformer,shape,energy above the lowest (kcal/mol)
1,F1-C2-O5-C6 -65°; C2-O5-C6-C7 142°; O5-C6-C7-C8 -65°; C6-C7-C8-C9 -178°; C7-C8-C9-C10 -153°,0.00
2,F1-C2-O5-C6 -65°; C2-O5-C6-C7 142°; O5-C6-C7-C8 -66°; C6-C7-C8-C9 -63°; C7-C8-C9-C10 -146°,0.53
3,F1-C2-O5-C6 -177°; C2-O5-C6-C7 158°; O5-C6-C7-C8 -65°; C6-C7-C8-C9 -66°; C7-C8-C9-C10 96°,1.09
4,F1-C2-O5-C6 57°; C2-O5-C6-C7 141°; O5-C6-C7-C8 60°; C6-C7-C8-C9 -177°; C7-C8-C9-C10 -153°,2.40

## CC(=O)c1nscc1S(=O)(=O)N[C@@H]1CCCNC1

conformer,shape,energy above the lowest (kcal/mol)
1,C1-C2-C4-N5 -23°; C7-C8-S9-O10 126°; C8-S9-N12-C13 63°; S9-N12-C13-C14 -147°; N12 on C13 equatorial; hydrogen bond N12-H···O3 2.08 Å,0.00
2,C1-C2-C4-N5 -26°; C7-C8-S9-O10 -6°; C8-S9-N12-C13 83°; S9-N12-C13-C14 -68°; N12 on C13 axial; hydrogen bond N12-H···O3 2.03 Å,1.14
3,C1-C2-C4-N5 -21°; C7-C8-S9-O10 129°; C8-S9-N12-C13 -122°; S9-N12-C13-C14 -77°; N12 on C13 axial,2.42
4,C1-C2-C4-N5 16°; C7-C8-S9-O10 3°; C8-S9-N12-C13 120°; S9-N12-C13-C14 -150°; N12 on C13 equatorial,4.22
5,C1-C2-C4-N5 -25°; C7-C8-S9-O10 125°; C8-S9-N12-C13 153°; S9-N12-C13-C14 -93°; N12 on C13 equatorial; hydrogen bond N12-H···O3 2.05 Å,4.28

## O=C(N[C@H]1C[C@H]2CC[C@H]2C1)NC1(B(O)O)CCCCC1

conformer,shape,energy above the lowest (kcal/mol)
1,O1-C2-N3-C4 -175°; C2-N3-C4-C5 -69°; O1-C2-N11-C12 -16°; C2-N11-C12-B13 70°; N11-C12-B13-O14 122°; N11 on C12 equatorial; B13 on C12 axial; hydrogen bond O15-H···O1 1.71 Å,0.00
2,O1-C2-N3-C4 -12°; C2-N3-C4-C5 160°; O1-C2-N11-C12 -12°; C2-N11-C12-B13 33°; N11-C12-B13-O14 -127°; N11 on C12 equatorial; B13 on C12 axial,0.16
3,O1-C2-N3-C4 11°; C2-N3-C4-C5 114°; O1-C2-N11-C12 19°; C2-N11-C12-B13 -65°; N11-C12-B13-O14 46°; hydrogen bond O14-H···O1 1.69 Å,3.00
4,O1-C2-N3-C4 -11°; C2-N3-C4-C5 172°; O1-C2-N11-C12 -20°; C2-N11-C12-B13 56°; N11-C12-B13-O14 -147°,4.06